**Enthalpies of homolysis (calculated, isolated molecules, 298.15 K, ±0.6 kcal/mol)**

**CC(c1ncno1)C1CC(Cl)(Cl)CC1CO**

bond  radicals formed                                            enthalpy of homolysis (kcal/mol)
C-C   methyl radical ([CH3]) + OCC1CC(Cl)(Cl)CC1[CH]c1ncno1      80.0
C-C   C[CH]C1CC(Cl)(Cl)CC1CO + [c]1ncno1                         113.4
C-C   C[CH]c1ncno1 + OCC1[CH]CC(Cl)(Cl)C1                        76.9
C-Cl  CC(c1ncno1)C1C[C](Cl)CC1CO + chlorine atom ([Cl])          77.7
C-C   CC(c1ncno1)C1[CH]CC(Cl)(Cl)C1 + [CH2]O                     85.5
C-O   [CH2]C1CC(Cl)(Cl)CC1C(C)c1ncno1 + hydroxyl radical ([OH])  95.7
C-H   [CH2]C(c1ncno1)C1CC(Cl)(Cl)CC1CO + hydrogen atom ([H])     102.9
C-H   C[C](c1ncno1)C1CC(Cl)(Cl)CC1CO + hydrogen atom ([H])       84.6
C-H   CC(c1n[c]no1)C1CC(Cl)(Cl)CC1CO + hydrogen atom ([H])       119.1
C-H   CC([C]1CC(Cl)(Cl)CC1CO)c1ncno1 + hydrogen atom ([H])       95.4
C-H   CC(c1ncno1)C1[CH]C(Cl)(Cl)CC1CO + hydrogen atom ([H])      96.7
C-H   CC(c1ncno1)C1CC(Cl)(Cl)[CH]C1CO + hydrogen atom ([H])      97.1
C-H   CC(c1ncno1)C1CC(Cl)(Cl)C[C]1CO + hydrogen atom ([H])       95.4
C-H   CC(c1ncno1)C1CC(Cl)(Cl)CC1[CH]O + hydrogen atom ([H])      93.9
O-H   CC(c1ncno1)C1CC(Cl)(Cl)CC1C[O] + hydrogen atom ([H])       105.7

**CC(c1ncon1)C1CCCc2ccccc21**

bond  radicals formed                                       enthalpy of homolysis (kcal/mol)
C-C   methyl radical ([CH3]) + [CH](c1ncon1)C1CCCc2ccccc21  79.6
C-C   C[CH]C1CCCc2ccccc21 + [c]1ncon1                       111.1
C-C   C[CH]c1ncon1 + [CH]1CCCc2ccccc21                      64.2
C-H   [CH2]C(c1ncon1)C1CCCc2ccccc21 + hydrogen atom ([H])   102.0
C-H   C[C](c1ncon1)C1CCCc2ccccc21 + hydrogen atom ([H])     87.0
C-H   CC(c1n[c]on1)C1CCCc2ccccc21 + hydrogen atom ([H])     118.3
C-H   CC([C]1CCCc2ccccc21)c1ncon1 + hydrogen atom ([H])     85.5
C-H   CC(c1ncon1)C1[CH]CCc2ccccc21 + hydrogen atom ([H])    98.5
C-H   CC(c1ncon1)C1C[CH]Cc2ccccc21 + hydrogen atom ([H])    96.6
C-H   CC(c1ncon1)C1CC[CH]c2ccccc21 + hydrogen atom ([H])    84.7
C-H   CC(c1ncon1)C1CCCc2[c]cccc21 + hydrogen atom ([H])     112.2
C-H   CC(c1ncon1)C1CCCc2c[c]ccc21 + hydrogen atom ([H])     112.7
C-H   CC(c1ncon1)C1CCCc2cc[c]cc21 + hydrogen atom ([H])     112.8
C-H   CC(c1ncon1)C1CCCc2ccc[c]c21 + hydrogen atom ([H])     111.0

**CC(c1nnn(CBr)n1)C(C)(C)C**

bond  radicals formed                                     enthalpy of homolysis (kcal/mol)
C-C   methyl radical ([CH3]) + CC(C)(C)[CH]c1nnn(CBr)n1   79.8
C-C   C[CH]C(C)(C)C + BrCn1n[c]nn1                        113.8
C-N   CC(C1=N[N]N=N1)C(C)(C)C + [CH2]Br                   93.4
C-Br  [CH2]n1nnc(C(C)C(C)(C)C)n1 + bromine atom ([Br])    61.4
C-C   C[CH]c1nnn(CBr)n1 + tert-butyl radical (C[C](C)C)   75.6
C-C   C[C](C)C(C)c1nnn(CBr)n1 + methyl radical ([CH3])    86.8
C-H   [CH2]C(c1nnn(CBr)n1)C(C)(C)C + hydrogen atom ([H])  101.5
C-H   C[C](c1nnn(CBr)n1)C(C)(C)C + hydrogen atom ([H])    89.9
C-H   CC(c1nnn([CH]Br)n1)C(C)(C)C + hydrogen atom ([H])   96.1
C-H   [CH2]C(C)(C)C(C)c1nnn(CBr)n1 + hydrogen atom ([H])  101.8